Proton affinities (calculated, isolated molecules, 298.15 K, ±2 kJ/mol):

CC(=O)N=CS(C)(=O)=O

ion formed,atom,proton affinity (kJ/mol)
CC(=O)[NH+]=CS(C)(=O)=O,N,836
CC(=[OH+])N=CS(C)(=O)=O,O,829
CC(=O)N=CS(C)(=O)=[OH+],O,803

COC(=O)CCCCS

ion formed,atom,proton affinity (kJ/mol)
COC(=[OH+])CCCCS,O,876
C[OH+]C(=O)CCCCS,O,808

CCCCCC(C)=O

ion formed,atom,proton affinity (kJ/mol)
CCCCCC(C)=[OH+],O,837